## Conformers (computed, isolated molecules, atoms numbered as in the SMILES, hydrogens last, machine-learned potential, ±0.4 kJ/mol)

### O=C(O)COCOCc1ccncc1

| conformer | shape | ΔE (kJ/mol) |
| --- | --- | --- |
| 1 | O1-C2-O3-H15 -3°; O1-C2-C4-O5 142°; C2-C4-O5-C6 -77°; C4-O5-C6-O7 66°; O5-C6-O7-C8 74° | 0.0 |
| 2 | O1-C2-O3-H15 1°; O1-C2-C4-O5 8°; C2-C4-O5-C6 -78°; C4-O5-C6-O7 -70°; O5-C6-O7-C8 -68° | 1.3 |
| 3 | O1-C2-O3-H15 0°; O1-C2-C4-O5 7°; C2-C4-O5-C6 -78°; C4-O5-C6-O7 -69°; O5-C6-O7-C8 -67° | 1.3 |
| 4 | O1-C2-O3-H15 2°; O1-C2-C4-O5 4°; C2-C4-O5-C6 -173°; C4-O5-C6-O7 66°; O5-C6-O7-C8 61° | 4.2 |
| 5 | O1-C2-O3-H15 0°; O1-C2-C4-O5 172°; C2-C4-O5-C6 85°; C4-O5-C6-O7 68°; O5-C6-O7-C8 62° | 7.2 |

### O=CCOCOCB(O)O

| conformer | shape | ΔE (kJ/mol) |
| --- | --- | --- |
| 1 | O1-C2-C3-O4 -148°; C2-C3-O4-C5 74°; C3-O4-C5-O6 -67°; O4-C5-O6-C7 -74°; C5-O6-C7-B8 172°; hydrogen bond O9-H···O6 2.25 Å | 0.0 |
| 2 | O1-C2-C3-O4 177°; C2-C3-O4-C5 -177°; C3-O4-C5-O6 -65°; O4-C5-O6-C7 -66°; C5-O6-C7-B8 -180°; hydrogen bond O10-H···O6 2.17 Å | 2.0 |
| 3 | O1-C2-C3-O4 -169°; C2-C3-O4-C5 80°; C3-O4-C5-O6 68°; O4-C5-O6-C7 67°; C5-O6-C7-B8 177°; hydrogen bond O10-H···O6 2.18 Å | 4.3 |

### O=CCOCOCCCO

| conformer | shape | ΔE (kJ/mol) |
| --- | --- | --- |
| 1 | O1-C2-C3-O4 174°; C2-C3-O4-C5 -178°; C3-O4-C5-O6 -66°; O4-C5-O6-C7 -68°; C5-O6-C7-C8 173°; hydrogen bond O10-H···O6 2.00 Å | 0.0 |
| 2 | O1-C2-C3-O4 -3°; C2-C3-O4-C5 -95°; C3-O4-C5-O6 64°; O4-C5-O6-C7 75°; C5-O6-C7-C8 -172° | 7.9 |
| 3 | O1-C2-C3-O4 -173°; C2-C3-O4-C5 -143°; C3-O4-C5-O6 63°; O4-C5-O6-C7 70°; C5-O6-C7-C8 -161° | 9.8 |
| 4 | O1-C2-C3-O4 169°; C2-C3-O4-C5 -80°; C3-O4-C5-O6 -67°; O4-C5-O6-C7 -67°; C5-O6-C7-C8 -177° | 10.6 |
| 5 | O1-C2-C3-O4 -156°; C2-C3-O4-C5 79°; C3-O4-C5-O6 -63°; O4-C5-O6-C7 170°; C5-O6-C7-C8 -172° | 10.8 |

### O=CCOCOCCCl

| conformer | shape | ΔE (kJ/mol) |
| --- | --- | --- |
| 1 | O1-C2-C3-O4 3°; C2-C3-O4-C5 95°; C3-O4-C5-O6 -65°; O4-C5-O6-C7 -74°; C5-O6-C7-C8 170° | 0.0 |
| 2 | O1-C2-C3-O4 -170°; C2-C3-O4-C5 180°; C3-O4-C5-O6 64°; O4-C5-O6-C7 68°; C5-O6-C7-C8 -164° | 0.9 |
| 3 | O1-C2-C3-O4 5°; C2-C3-O4-C5 -76°; C3-O4-C5-O6 -69°; O4-C5-O6-C7 -77°; C5-O6-C7-C8 74° | 2.1 |
| 4 | O1-C2-C3-O4 -5°; C2-C3-O4-C5 76°; C3-O4-C5-O6 69°; O4-C5-O6-C7 69°; C5-O6-C7-C8 -180° | 2.3 |
| 5 | O1-C2-C3-O4 6°; C2-C3-O4-C5 -154°; C3-O4-C5-O6 66°; O4-C5-O6-C7 70°; C5-O6-C7-C8 -83° | 2.7 |

### O=CCOCOCCF

| conformer | shape | ΔE (kJ/mol) |
| --- | --- | --- |
| 1 | O1-C2-C3-O4 -160°; C2-C3-O4-C5 -163°; C3-O4-C5-O6 67°; O4-C5-O6-C7 66°; C5-O6-C7-C8 -131° | 0.0 |
| 2 | O1-C2-C3-O4 158°; C2-C3-O4-C5 -80°; C3-O4-C5-O6 68°; O4-C5-O6-C7 74°; C5-O6-C7-C8 174° | 0.6 |
| 3 | O1-C2-C3-O4 178°; C2-C3-O4-C5 -177°; C3-O4-C5-O6 67°; O4-C5-O6-C7 66°; C5-O6-C7-C8 170° | 0.8 |
| 4 | O1-C2-C3-O4 -159°; C2-C3-O4-C5 -167°; C3-O4-C5-O6 64°; O4-C5-O6-C7 78°; C5-O6-C7-C8 -67° | 2.9 |
| 5 | O1-C2-C3-O4 7°; C2-C3-O4-C5 -157°; C3-O4-C5-O6 63°; O4-C5-O6-C7 70°; C5-O6-C7-C8 -80° | 3.5 |

### O=CCOCOCCO

| conformer | shape | ΔE (kJ/mol) |
| --- | --- | --- |
| 1 | O1-C2-C3-O4 -178°; C2-C3-O4-C5 178°; C3-O4-C5-O6 65°; O4-C5-O6-C7 67°; C5-O6-C7-C8 171° | 0.0 |
| 2 | O1-C2-C3-O4 178°; C2-C3-O4-C5 -170°; C3-O4-C5-O6 -63°; O4-C5-O6-C7 -66°; C5-O6-C7-C8 177° | 1.0 |
| 3 | O1-C2-C3-O4 -166°; C2-C3-O4-C5 78°; C3-O4-C5-O6 67°; O4-C5-O6-C7 67°; C5-O6-C7-C8 -178° | 3.7 |
| 4 | O1-C2-C3-O4 -179°; C2-C3-O4-C5 -173°; C3-O4-C5-O6 -63°; O4-C5-O6-C7 -73°; C5-O6-C7-C8 -96° | 8.8 |
| 5 | O1-C2-C3-O4 -4°; C2-C3-O4-C5 75°; C3-O4-C5-O6 62°; O4-C5-O6-C7 79°; C5-O6-C7-C8 -69° | 11.9 |